## Bond lengths and angles (calculated, gas phase, atoms numbered as in the SMILES, hydrogens last)

### C#CC=C=Cc1ccco1

bond: length (Å)
C1#C2: 1.207
C2-C3: 1.428
C3=C4: 1.313
C4=C5: 1.311
C5-C6: 1.447
C6:C7: 1.362
C7:C8: 1.429
C8:C9: 1.355
C9:O10: 1.359
O10:C6: 1.360
C1-H11: 1.061
C3-H12: 1.084
C5-H13: 1.083
C7-H14: 1.075
C8-H15: 1.075
C9-H16: 1.074

angle: value (degrees)
C1-C2-C3: 178.3
C2-C3-C4: 123.2
C3-C4-C5: 179.2
C4-C5-C6: 124.9
C5-C6-C7: 131.5
C5-C6-O10: 118.3
C7-C6-O10: 110.2
C6-C7-C8: 106.2
C7-C8-C9: 106.0
C8-C9-O10: 110.8
C9-O10-C6: 106.8

### C#CCC=C=CC

bond: length (Å)
C1#C2: 1.205
C2-C3: 1.463
C3-C4: 1.511
C4=C5: 1.308
C5=C6: 1.309
C6-C7: 1.502
C1-H8: 1.061
C3-H9: 1.089
C3-H10: 1.092
C4-H11: 1.084
C6-H12: 1.085
C7-H13: 1.090
C7-H14: 1.090
C7-H15: 1.087

angle: value (degrees)
C1-C2-C3: 178.8
C2-C3-C4: 111.9
C3-C4-C5: 123.3
C4-C5-C6: 179.3
C5-C6-C7: 124.2